## Calculated enthalpies of isomers of C6H12O2S (gas phase, 298.15 K, ±0.8 kJ/mol)

isomer	enthalpy above the lowest of these (kJ/mol)
O[C@H](S)[C@H](O)CC1CC1	0.0
O[C@@H](CC1CC1)[C@H](O)S	2.2